**Geometry, calculated (isolated molecules, Å, at the energy minimum)**

**C=C[C@H](N/C=C/C(C)=O)C(=C)C, C10H15NO**

Rotational constants (GHz): 1.778, 0.455, 0.414

27
C=C[C@H](N/C=C/C(C)=O)C(=C)C C10H15NO
H 0.6338 -2.0082 -0.7977
C -3.1781 -0.6007 2.6504
H 0.2511 1.6457 -0.1305
H -3.5618 -1.0069 1.7141
C 2.1696 1.5010 -1.0160
H 1.8155 -1.3551 -1.9240
H 0.8760 -0.9348 2.4589
C 0.4408 -0.3709 1.6426
C 0.7503 -1.3930 -1.6910
H 2.2789 -0.1806 0.8122
H -1.2583 1.4402 -1.8742
H -3.6600 -1.0884 3.4917
H 3.4044 2.0436 -2.6227
C 0.2015 -0.0202 -1.4524
C -1.6838 -0.8024 2.7274
C -0.8722 0.4513 -2.0860
H 0.2305 -1.8788 -2.5136
H 2.7972 1.9927 -0.2800
C 2.5088 1.5325 -2.3020
N 1.3257 0.1245 0.7460
H 1.8961 1.0653 -3.0604
H -3.4079 0.4654 2.6593
O -1.1799 -1.4202 3.6529
C -0.9026 -0.2179 1.6339
C 0.9331 0.8488 -0.4490
H -1.4191 0.3037 0.8416
H -1.3895 -0.1368 -2.8315

**C=C[C@H](N/C=C/C(C)=O)[N+](=O)[O-], C7H10N2O3**

Rotational constants (GHz): 1.692, 0.474, 0.436

22
C=C[C@H](N/C=C/C(C)=O)[N+](=O)[O-] C7H10N2O3
C -1.3650 -0.4160 0.2867
O 1.6024 -1.4017 -1.5651
H 0.7787 1.2688 -0.0830
H 1.6450 -1.1481 1.3313
O 0.8794 0.5008 -2.3276
C -2.7283 -0.9221 0.5391
H 3.5414 -0.0898 0.2271
C -0.3505 -0.8968 1.0265
N 1.2751 -0.2365 -1.4419
H -3.8470 0.6671 -0.3550
H -0.5695 -1.6491 1.7728
H 2.5961 2.8311 0.0698
O -2.9791 -1.7029 1.4391
C 1.4144 0.3887 -0.0271
H -4.7577 -0.8472 -0.1240
C -3.7976 -0.4216 -0.3965
C 2.8535 0.7433 0.1426
C 3.2823 2.0013 0.1674
H -3.5457 -0.6947 -1.4218
N 0.9646 -0.5099 0.9591
H 4.3304 2.2300 0.2871
H -1.2226 0.3054 -0.5065

**C=C[C@H](N/C=C/C(C)C)C(=C)C, C11H19N**

Rotational constants (GHz): 1.416, 0.474, 0.430

31
C=C[C@H](N/C=C/C(C)C)C(=C)C C11H19N
H -1.7282 1.1518 -1.4939
H 1.6854 -2.0190 1.3143
C -1.8432 1.7291 1.1512
H 1.6600 -1.8986 -2.8392
H -1.6107 3.5083 2.3775
C 0.5696 -1.2950 -1.0155
H 3.3907 0.7036 -0.4943
C 1.0150 -2.2829 -2.0564
H 1.0034 -4.2502 -2.8114
C 2.4783 0.4319 -1.0210
H 2.7329 0.1673 -2.0484
H -0.4070 3.3568 1.0887
C 1.7858 -0.6982 -0.3258
C -0.9896 2.8030 1.8238
C -2.7181 1.0239 2.1859
H -3.3359 1.7395 2.7298
H -3.3711 0.2922 1.7119
H 1.8234 1.3018 -1.0725
H -0.2795 0.1730 1.0246
H 3.1088 -0.8377 1.3095
C 0.6576 -3.5653 -2.0509
C 2.2155 -1.2101 0.8279
C -1.0315 0.5670 -0.9034
H -0.0233 -1.8278 -0.2600
H -0.7079 -0.6271 -2.4871
C -0.9810 0.7403 0.4231
N -0.2301 -0.2736 -1.6742
H 0.0161 -3.9623 -1.2753
H -2.0960 0.4983 2.9128
H -0.2925 2.3450 2.5282
H -2.4966 2.2149 0.4202